Enthalpies of isomers, computed (isolated molecules, 298.15 K, ±0.3 kcal/mol)

C9H14ClN5O3S:

isomer,relative enthalpy (kcal/mol)
N[C@@]12CCC[C@@H]1NC[C@]2(Cl)S(=O)(=O)Nc1ncno1,0.0
N[C@@]12CCC[C@@H]1NC[C@@]2(Cl)S(=O)(=O)Nc1ncno1,2.5
N[C@@]12CCC[C@H]1NC[C@@]2(Cl)S(=O)(=O)Nc1ncno1,11.5
N[C@@]12CCC[C@H]1NC[C@]2(Cl)S(=O)(=O)Nc1ncno1,13.2

C16H22:

isomer,relative enthalpy (kcal/mol)
CC(C)(C)/C=C(\Cc1ccccc1)C1CC1,0.0
CC(C)(C)/C=C(/Cc1ccccc1)C1CC1,0.4

C13H14ClNO4S:

isomer,relative enthalpy (kcal/mol)
CC(=O)[C@@H]1CCc2nsc(C(=O)O[C@@H]3CCO[C@H]3Cl)c21,0.0
CC(=O)[C@@H]1CCc2nsc(C(=O)O[C@H]3CCO[C@@H]3Cl)c21,0.3
CC(=O)[C@@H]1CCc2nsc(C(=O)O[C@@H]3CCO[C@@H]3Cl)c21,0.8
CC(=O)[C@@H]1CCc2nsc(C(=O)O[C@H]3CCO[C@H]3Cl)c21,0.9